## Calculated tautomers (gas phase, 298.15 K, ±1.5 kJ/mol)

| tautomer A | tautomer B | ΔH (A to B) (kJ/mol) | ΔG (A to B) (kJ/mol) |
| --- | --- | --- | --- |
| Oc1ccnc(F)n1 | O=c1cc[nH]c(F)n1 | 39.8 | 37.7 |
| Oc1ccnc(F)n1 | O=c1ccnc(F)[nH]1 | 7.7 | 6.9 |
| Oc1nccc(Br)n1 | O=c1nccc(Br)[nH]1 | 21.6 | 20.2 |
| Oc1nccc(Br)n1 | O=c1nc(Br)cc[nH]1 | 7.0 | 5.7 |
| Oc1nccc(C(F)(F)F)n1 | O=c1nc(C(F)(F)F)cc[nH]1 | 15.5 | 14.1 |
| Oc1nccc(C(F)(F)F)n1 | O=c1nccc(C(F)(F)F)[nH]1 | 21.5 | 19.8 |